Bonds broken and formed (computed, isolated molecules, 298.15 K, bond dissociation enthalpies in kJ/mol, ±2 kJ/mol):

COC(=O)C=CC(O)S + O → OC=CC(O)S + COC=O
Broken: C-C in COC(=O)C=CC(O)S 444.4, O-H in O 496.4
Formed: C-O in OC=CC(O)S 472.4, C-H in COC=O 415.9
ΔH = 940.8 - 888.3 = 52.5 kJ/mol

C#CCCCl + ClCl → Cl + C#CC(Cl)CCl
Broken: H-C in C#CCCCl 375.4, Cl-Cl in ClCl 242.0
Formed: H-Cl in Cl 431.1, C-Cl in C#CC(Cl)CCl 291.6
ΔH = 617.4 - 722.7 = -105.3 kJ/mol

C=CC=CC=CC(C)C + F → CC(C)C=CF + C=CC=C
Broken: C-C in C=CC=CC=CC(C)C 494.7, F-H in F 570.3
Formed: C-F in CC(C)C=CF 517.4, C-H in C=CC=C 467.6
ΔH = 1065.0 - 985.0 = 80.0 kJ/mol

CCC(Br)C(N)=O + BrBr → Br + NC(=O)C(Br)CCBr
Broken: H-C in CCC(Br)C(N)=O 427.6, Br-Br in BrBr 192.5
Formed: H-Br in Br 364.7, C-Br in NC(=O)C(Br)CCBr 298.7
ΔH = 620.1 - 663.4 = -43.3 kJ/mol

COc1ccccc1N + CCl → CNc1ccccc1OC + Cl
Broken: N-H in COc1ccccc1N 372.7, C-Cl in CCl 349.7
Formed: N-C in CNc1ccccc1OC 294.7, H-Cl in Cl 431.1
ΔH = 722.4 - 725.8 = -3.4 kJ/mol